Computed conformers (isolated molecules, atoms numbered as in the SMILES, hydrogens last, ±0.1 kcal/mol)

**CO[C@@H](C(F)(F)F)S(=O)(=O)c1cc(C=O)oc1S(N)(=O)=O**

conformer  shape                                                                                                                             relative energy (kcal/mol)
1          C1-O2-C3-C4 141°; O2-C3-C4-F5 50°; O2-C3-S8-O9 50°; C3-S8-C11-C12 108°; C12-C13-C14-O15 1°; hydrogen bond N19-H···O9 2.07 Å       0.00
2          C1-O2-C3-C4 140°; O2-C3-C4-F5 171°; O2-C3-S8-O9 -82°; C3-S8-C11-C12 108°; C12-C13-C14-O15 180°; hydrogen bond N19-H···O10 2.08 Å  0.70
3          C1-O2-C3-C4 137°; O2-C3-C4-F5 -61°; O2-C3-S8-O9 -173°; C3-S8-C11-C12 75°; C12-C13-C14-O15 0°; hydrogen bond N19-H···O9 2.23 Å     4.18

**CO[C@@H](C(F)F)[C@@](C)(CC(F)(F)F)c1cccc(Cl)c1**

conformer  shape                                                                                          relative energy (kcal/mol)
1          C1-O2-C3-C4 102°; O2-C3-C4-F5 -68°; O2-C3-C7-C8 -64°; C3-C7-C9-C10 -179°; C7-C9-C10-F11 68°    0.00
2          C1-O2-C3-C4 101°; O2-C3-C4-F5 175°; O2-C3-C7-C8 -64°; C3-C7-C9-C10 -179°; C7-C9-C10-F11 -174°  0.04
3          C1-O2-C3-C4 105°; O2-C3-C4-F5 -64°; O2-C3-C7-C8 55°; C3-C7-C9-C10 -167°; C7-C9-C10-F11 76°     0.33
4          C1-O2-C3-C4 96°; O2-C3-C4-F5 80°; O2-C3-C7-C8 -167°; C3-C7-C9-C10 -176°; C7-C9-C10-F11 -50°    0.47

**CO[C@@H](C(F)F)[C@@H](CC(C)(C)C)c1cccc(C(C)=O)c1**

conformer  shape                                                                                       relative energy (kcal/mol)
1          C1-O2-C3-C4 100°; O2-C3-C4-F5 174°; O2-C3-C7-C8 -56°; C3-C7-C8-C9 -169°; C7-C8-C9-C10 -72°  0.00
2          C1-O2-C3-C4 101°; O2-C3-C4-F5 175°; O2-C3-C7-C8 -53°; C3-C7-C8-C9 -167°; C7-C8-C9-C10 54°   0.20
3          C1-O2-C3-C4 92°; O2-C3-C4-F5 79°; O2-C3-C7-C8 62°; C3-C7-C8-C9 -165°; C7-C8-C9-C10 -71°     1.93
4          C1-O2-C3-C4 99°; O2-C3-C4-F5 -169°; O2-C3-C7-C8 63°; C3-C7-C8-C9 -166°; C7-C8-C9-C10 166°   2.08
5          C1-O2-C3-C4 99°; O2-C3-C4-F5 -51°; O2-C3-C7-C8 63°; C3-C7-C8-C9 -167°; C7-C8-C9-C10 49°     2.31